Enthalpies of isomers (calculated, gas phase, 298.15 K)

C12H22N2 (±3 kJ/mol):

isomer	relative enthalpy (kJ/mol)
C[C@H]1CCCC[C@H]1/C=N/[C@H]1CCNC1	69
C1CN[C@]23CCC[C@@H]2CNCC[C@@H]3C1	45
C1CC[C@H]2N[C@H]3CCC[C@@H]3C[C@@H]2NC1	35
C1CC[C@H]2NCC[C@H]3NCC[C@@H]3[C@H]2C1	32
C1CC[C@H]2CN[C@@H]3CCCC[C@]23NC1	27
C1CC[C@H]2NC[C@H]3CCNC[C@H]3[C@@H]2C1	0

C13H14F3N (±1.1 kJ/mol):

isomer	relative enthalpy (kJ/mol)
C=C(C)C/C(=N/C)c1ccc(C(F)(F)F)cc1	7
C=C(C)C/C(=N\C)c1ccc(C(F)(F)F)cc1	0